## Conformers of C[Si](C)(C)[C@H](Sc1c[nH]c2c1CC2)[Si](C)(C)c1ccccc1Br, computed (isolated molecules, atoms numbered as in the SMILES, hydrogens last, machine-learned potential, ±0.004 eV)

conformer	shape	relative energy (eV)
1	C1-Si2-C5-S6 72°; Si2-C5-S6-C7 97°; C5-S6-C7-C8 -120°; Si2-C5-Si14-C15 -39°; C5-Si14-C17-C18 -112°	0.000
2	C1-Si2-C5-S6 69°; Si2-C5-S6-C7 88°; C5-S6-C7-C8 -143°; Si2-C5-Si14-C15 72°; C5-Si14-C17-C18 116°	0.003
3	C1-Si2-C5-S6 170°; Si2-C5-S6-C7 142°; C5-S6-C7-C8 -68°; Si2-C5-Si14-C15 47°; C5-Si14-C17-C18 119°	0.040
4	C1-Si2-C5-S6 -23°; Si2-C5-S6-C7 -76°; C5-S6-C7-C8 -110°; Si2-C5-Si14-C15 -61°; C5-Si14-C17-C18 -122°	0.090